Conformers, computed (gas phase, atoms numbered as in the SMILES, hydrogens last, machine-learned potential, ±0.4 kJ/mol)

C=CC(=C)S(C)(=O)=O:

conformer: shape | relative energy (kJ/mol)
1: C1-C2-C3-C4 169°; C2-C3-S5-C6 -67° | 0.0
2: C1-C2-C3-C4 40°; C2-C3-S5-C6 69° | 2.4
3: C1-C2-C3-C4 -22°; C2-C3-S5-C6 76° | 8.7

C=CC[C@@H]1CC[C@@H](C)C1=O:

1: C1-C2-C3-C4 118°; C2-C3-C4-C5 -65° | 0.0
2: C1-C2-C3-C4 -116°; C2-C3-C4-C5 61° | 0.2
3: C1-C2-C3-C4 -116°; C2-C3-C4-C5 -63° | 1.8
4: C1-C2-C3-C4 102°; C2-C3-C4-C5 54° | 2.4
5: C1-C2-C3-C4 -6°; C2-C3-C4-C5 -72° | 2.8

C=CC[C@@H]1CC[C@H](C)C1=O:

1: C1-C2-C3-C4 117°; C2-C3-C4-C5 -71° | 0.0
2: C1-C2-C3-C4 -115°; C2-C3-C4-C5 61° | 0.7
3: C1-C2-C3-C4 106°; C2-C3-C4-C5 53° | 2.7
4: C1-C2-C3-C4 -117°; C2-C3-C4-C5 -63° | 3.1
5: C1-C2-C3-C4 101°; C2-C3-C4-C5 53° | 3.3

N=C(Cl)CCCO:

1: N1-C2-C4-C5 96°; C2-C4-C5-C6 -51°; C4-C5-C6-O7 -50°; C5-C6-O7-H15 78°; hydrogen bond O7-H···N1 2.29 Å | 0.0
2: N1-C2-C4-C5 -5°; C2-C4-C5-C6 -73°; C4-C5-C6-O7 -61°; C5-C6-O7-H15 176° | 3.9
3: N1-C2-C4-C5 -111°; C2-C4-C5-C6 180°; C4-C5-C6-O7 62°; C5-C6-O7-H15 179° | 7.2
4: N1-C2-C4-C5 109°; C2-C4-C5-C6 -179°; C4-C5-C6-O7 59°; C5-C6-O7-H15 68° | 8.3
5: N1-C2-C4-C5 117°; C2-C4-C5-C6 -59°; C4-C5-C6-O7 -177°; C5-C6-O7-H15 -178° | 8.8

C=C[C@@]1(Oc2ccnnn2)CNC[C@@](C#N)(SCC(C)(C)C)C1:

1: C1-C2-C3-O4 114°; C2-C3-O4-C5 68°; C3-O4-C5-C6 168°; C13-C14-S17-C18 -64°; C14-S17-C18-C19 -154°; C2 on C3 equatorial; O4 on C3 axial; C15 on C14 axial; S17 on C14 equatorial | 0.0
2: C1-C2-C3-O4 113°; C2-C3-O4-C5 66°; C3-O4-C5-C6 171°; C13-C14-S17-C18 -70°; C14-S17-C18-C19 130°; C2 on C3 equatorial; O4 on C3 axial; C15 on C14 axial; S17 on C14 equatorial | 2.5
3: C1-C2-C3-O4 -162°; C2-C3-O4-C5 63°; C3-O4-C5-C6 175°; C13-C14-S17-C18 -62°; C14-S17-C18-C19 -158°; C2 on C3 equatorial; O4 on C3 axial; C15 on C14 axial; S17 on C14 equatorial | 2.6
4: C1-C2-C3-O4 -165°; C2-C3-O4-C5 74°; C3-O4-C5-C6 165°; C13-C14-S17-C18 -168°; C14-S17-C18-C19 -171°; C2 on C3 equatorial; O4 on C3 axial; C15 on C14 axial; S17 on C14 equatorial | 10.0
5: C1-C2-C3-O4 8°; C2-C3-O4-C5 83°; C3-O4-C5-C6 162°; C13-C14-S17-C18 -38°; C14-S17-C18-C19 -82°; C2 on C3 equatorial; O4 on C3 axial; C15 on C14 axial; S17 on C14 equatorial | 20.3

C[S@@](=O)[C@H]1C=C[C@H]([Si](C)(C)C)C=C1:

1: C1-S2-C4-C5 -58°; C6-C7-Si8-C9 -62° | 0.0
2: C1-S2-C4-C5 66°; C6-C7-Si8-C9 -61° | 7.3
3: C1-S2-C4-C5 172°; C6-C7-Si8-C9 -63° | 13.2